## Computed conformers (gas phase, atoms numbered as in the SMILES, hydrogens last, machine-learned potential, ±0.1 kcal/mol)

### O=N[C@@H](CB(O)O)c1cccs1

{"conformer": "1", "shape": "O1-N2-C3-C4 122°; N2-C3-C4-B5 -179°; C3-C4-B5-O6 -40°; C4-B5-O6-H16 -1°; C4-B5-O7-H17 178°", "relative_energy_kcal_per_mol": 0.00}
{"conformer": "2", "shape": "O1-N2-C3-C4 101°; N2-C3-C4-B5 -75°; C3-C4-B5-O6 7°; C4-B5-O6-H16 7°; C4-B5-O7-H17 0°; hydrogen bond O6-H···O1 2.10 Å", "relative_energy_kcal_per_mol": 3.19}
{"conformer": "3", "shape": "O1-N2-C3-C4 118°; N2-C3-C4-B5 -178°; C3-C4-B5-O6 30°; C4-B5-O6-H16 180°; C4-B5-O7-H17 -178°", "relative_energy_kcal_per_mol": 3.22}
{"conformer": "4", "shape": "O1-N2-C3-C4 118°; N2-C3-C4-B5 -177°; C3-C4-B5-O6 27°; C4-B5-O6-H16 179°; C4-B5-O7-H17 -177°", "relative_energy_kcal_per_mol": 3.23}
{"conformer": "5", "shape": "O1-N2-C3-C4 -117°; N2-C3-C4-B5 -170°; C3-C4-B5-O6 42°; C4-B5-O6-H16 -179°; C4-B5-O7-H17 -178°", "relative_energy_kcal_per_mol": 3.68}

### CC(=O)C/C=C(/C)NC(C)=O

{"conformer": "1", "shape": "C1-C2-C4-C5 88°; C2-C4-C5-C6 75°; C5-C6-N8-C9 160°; C6-N8-C9-C10 173°; hydrogen bond N8-H···O3 1.99 Å", "relative_energy_kcal_per_mol": 0.00}
{"conformer": "2", "shape": "C1-C2-C4-C5 -88°; C2-C4-C5-C6 -75°; C5-C6-N8-C9 -160°; C6-N8-C9-C10 -179°; hydrogen bond N8-H···O3 1.99 Å", "relative_energy_kcal_per_mol": 0.00}
{"conformer": "3", "shape": "C1-C2-C4-C5 -89°; C2-C4-C5-C6 -75°; C5-C6-N8-C9 -159°; C6-N8-C9-C10 -178°; hydrogen bond N8-H···O3 1.99 Å", "relative_energy_kcal_per_mol": 0.07}
{"conformer": "4", "shape": "C1-C2-C4-C5 -164°; C2-C4-C5-C6 42°; C5-C6-N8-C9 35°; C6-N8-C9-C10 -172°", "relative_energy_kcal_per_mol": 3.43}
{"conformer": "5", "shape": "C1-C2-C4-C5 -75°; C2-C4-C5-C6 100°; C5-C6-N8-C9 173°; C6-N8-C9-C10 -177°", "relative_energy_kcal_per_mol": 4.75}